# Conformers (calculated, gas phase, atoms numbered as in the SMILES, hydrogens last, ±0.4 kJ/mol)

## C=C[C@@H](O/C=C/SC)C(C)(C)C

| conformer | shape | ΔE (kJ/mol) |
| --- | --- | --- |
| 1 | C1-C2-C3-O4 -11°; C2-C3-O4-C5 -80°; C3-O4-C5-C6 5°; C5-C6-S7-C8 -118°; C2-C3-C9-C10 -66° | 0.00 |
| 2 | C1-C2-C3-O4 135°; C2-C3-O4-C5 -77°; C3-O4-C5-C6 2°; C5-C6-S7-C8 115°; C2-C3-C9-C10 -59° | 0.98 |
| 3 | C1-C2-C3-O4 123°; C2-C3-O4-C5 -71°; C3-O4-C5-C6 168°; C5-C6-S7-C8 118°; C2-C3-C9-C10 60° | 2.48 |
| 4 | C1-C2-C3-O4 124°; C2-C3-O4-C5 -71°; C3-O4-C5-C6 -174°; C5-C6-S7-C8 -117°; C2-C3-C9-C10 -59° | 2.81 |

## FCCOCc1ccco1

| conformer | shape | ΔE (kJ/mol) |
| --- | --- | --- |
| 1 | F1-C2-C3-O4 70°; C2-C3-O4-C5 -176°; C3-O4-C5-C6 -67°; O4-C5-C6-C7 111° | 0.00 |
| 2 | F1-C2-C3-O4 76°; C2-C3-O4-C5 -76°; C3-O4-C5-C6 -60°; O4-C5-C6-C7 107° | 0.01 |
| 3 | F1-C2-C3-O4 -180°; C2-C3-O4-C5 178°; C3-O4-C5-C6 67°; O4-C5-C6-C7 -109° | 1.49 |
| 4 | F1-C2-C3-O4 175°; C2-C3-O4-C5 100°; C3-O4-C5-C6 -62°; O4-C5-C6-C7 108° | 3.55 |

## c1ccc(-c2cccc(-c3ccccc3)n2)cc1

| conformer | shape | ΔE (kJ/mol) |
| --- | --- | --- |
| 1 | C3-C4-C5-C6 151°; C8-C9-C10-C11 -29° | 0.00 |
| 2 | C3-C4-C5-C6 179°; C8-C9-C10-C11 -180° | 3.43 |